Calculated bonds broken and formed (isolated molecules, 298.15 K, bond dissociation enthalpies in kJ/mol, ±2 kJ/mol):

CS(=O)C(=S)CC#N + [H][H] → CC(=S)S(C)=O + C#N; broken C-C in CS(=O)C(=S)CC#N 404, H-H in [H][H] 435; formed C-H in CC(=S)S(C)=O 345, C-H in C#N 528; ΔH 839 - 873 = -34 kJ/mol

COC(C)(O)[SiH3] + Cl → COC(O)([SiH3])CCl + [H][H]; broken C-H in COC(C)(O)[SiH3] 423, Cl-H in Cl 431; formed C-Cl in COC(O)([SiH3])CCl 350, H-H in [H][H] 435; ΔH 854 - 785 = 69 kJ/mol

c1scc2c1CCSC2 + CCl → C + Clc1scc2c1CSCC2; broken H-C in c1scc2c1CCSC2 492, C-Cl in CCl 350; formed H-C in C 438, C-Cl in Clc1scc2c1CSCC2 414; ΔH 842 - 852 = -10 kJ/mol

ON=Cc1cnon1 + F → Fc1cnon1 + C=NO; broken C-C in ON=Cc1cnon1 496, F-H in F 570; formed C-F in Fc1cnon1 532, C-H in C=NO 440; ΔH 1066 - 972 = 94 kJ/mol